## Computed tautomers (isolated molecules, 298.15 K, machine-learned potential, ±2 kJ/mol)

tautomer A: tautomer B, ΔH (A to B) (kJ/mol), ΔG (A to B) (kJ/mol), B at equilibrium (%)
- NC(C(=O)NCC1CC1)C(F)(F)F: NC(=C(O)NCC1CC1)C(F)(F)F, 74.8, 75.4, <1
- NC(C(=O)NCC1CC1)C(F)(F)F: N=C(C(O)NCC1CC1)C(F)(F)F, 107.7, 108.3, <1
- NC(C(=O)NCC1CC1)C(F)(F)F: NC(C(O)=NCC1CC1)C(F)(F)F, 58.6, 59.5, <1
- NC(C(=O)NCC1CC1)C1CC1: NC(C(O)=NCC1CC1)C1CC1, 54.5, 56.1, <1
- NC(C(=O)NCC1CC1)C1CC1: NC(=C(O)NCC1CC1)C1CC1, 90.2, 92.3, <1
- NC(C(=O)NCC1CC1)C1CC1: NC(=C1CC1)C(O)NCC1CC1, 144.0, 143.8, <1
- NC(C(=O)NCC1CC1)C1CC1: N=C(C1CC1)C(O)NCC1CC1, 80.8, 83.7, <1